# Calculated enthalpies of isomers (gas phase, 298.15 K, ±0.014 eV)

## C14H23F3N2O2S

isomer: relative enthalpy (eV)
- O=C(O)N1CCC[C@@]1(CCC[C@H]1NCCCCS1)C(F)(F)F: 0.051
- O=C(O)N1CCC[C@@]1(CCC[C@@H]1NCCCCS1)C(F)(F)F: 0.000

## C4H10O5S

- CS(=O)(=O)C[C@@H](O)COO: 3.007
- CS(=O)(=O)COCOCO: 1.136
- COC[C@@H](C)OS(=O)(=O)O: 0.292
- O=S(=O)(O)OCCCCO: 0.034
- CS(=O)(=O)CC(O)(O)CO: 0.000

## C14H19N5O3S

- NN[C@@H]1CCCC[C@H]1C#Cc1cc(C(N)=O)c(S(N)(=O)=O)cn1: 0.050
- NN[C@@H]1CCCC[C@@H]1C#Cc1cc(C(N)=O)c(S(N)(=O)=O)cn1: 0.000